**Bonds broken and formed (computed, isolated molecules, 298.15 K, bond dissociation enthalpies in kJ/mol, ±2 kJ/mol)**

C#CCC(=O)OCC#N + ClCl → C#CC(Cl)C(=O)OCC#N + Cl
Broken: C-H in C#CCC(=O)OCC#N 357.6, Cl-Cl in ClCl 242.0
Formed: C-Cl in C#CC(Cl)C(=O)OCC#N 258.9, H-Cl in Cl 431.1
ΔH = 599.6 - 690.0 = -90.4 kJ/mol